# Reaction energies (calculated, isolated molecules, 298.15 K, ±0.03 eV)

reaction: type | ΔH (eV)
- Cc1ccc2nc(N)[nH]c2c1 + O[N+](=O)[O-] (nitric acid) = Cc1ccc2nc(N)[nH]c2c1[N+](=O)[O-] + O (water): nitration of the aromatic ring with nitric acid | -1.417
- Cc1ccc2nc(N)[nH]c2c1 + ClCl (chlorine) = Nc1nc2ccc(CCl)cc2[nH]1 + Cl (hydrogen chloride): chlorination of a saturated carbon | -1.218